## Bond dissociation enthalpies (computed, isolated molecules, 298.15 K, ±0.02 eV)

### CC#CC(C)N

bond: radicals formed | bond dissociation enthalpy (eV)
C-C: methyl radical, [CH3] + [C]#CC(C)N | 5.401
C-C: [C]#CC + C[CH]N | 5.039
C-H: [CH2]C(N)C#CC + hydrogen atom, [H] | 4.462
N-H: CC#CC(C)[NH] + hydrogen atom, [H] | 4.392
C-H: [CH2]C#CC(C)N + hydrogen atom, [H] | 3.934
C-H: CC#C[C](C)N + hydrogen atom, [H] | 3.529
C-N: CC#C[CH]C + amino radical, [NH2] | 3.221
C-C: CC#C[CH]N + methyl radical, [CH3] | 3.161

### CC#CC(N)COC(F)(F)F

C-F: CC#CC(N)CO[C](F)F + fluorine atom, [F] | 5.557
C-C: methyl radical, [CH3] + [C]#CC(N)COC(F)(F)F | 5.460
C-C: [C]#CC + N[CH]COC(F)(F)F | 4.980
C-O: CC#CC(N)C[O] + F[C](F)F | 4.535
N-H: CC#CC([NH])COC(F)(F)F + hydrogen atom, [H] | 4.434
C-H: CC#CC(N)[CH]OC(F)(F)F + hydrogen atom, [H] | 4.362
C-O: [CH2]C(N)C#CC + [O]C(F)(F)F | 4.342
C-H: [CH2]C#CC(N)COC(F)(F)F + hydrogen atom, [H] | 3.968
C-H: CC#C[C](N)COC(F)(F)F + hydrogen atom, [H] | 3.511
C-N: CC#C[CH]COC(F)(F)F + amino radical, [NH2] | 3.278
C-C: CC#C[CH]N + [CH2]OC(F)(F)F | 3.195

### CC#CC(N)CSC

C-C: methyl radical, [CH3] + [C]#CC(N)CSC | 5.412
C-C: [C]#CC + CSC[CH]N | 4.944
N-H: CC#CC([NH])CSC + hydrogen atom, [H] | 4.413
C-H: CC#CC(N)[CH]SC + hydrogen atom, [H] | 4.095
C-H: [CH2]SCC(N)C#CC + hydrogen atom, [H] | 4.075
C-H: [CH2]C#CC(N)CSC + hydrogen atom, [H] | 3.935
C-H: CC#C[C](N)CSC + hydrogen atom, [H] | 3.417
C-N: CC#C[CH]CSC + amino radical, [NH2] | 3.241
C-S: [CH2]C(N)C#CC + C[S] | 3.231
C-S: CC#CC(N)C[S] + methyl radical, [CH3] | 3.176
C-C: CC#C[CH]N + [CH2]SC | 2.828